Calculated reaction enthalpies from bond strengths (gas phase, 298.15 K, bond dissociation enthalpies in kcal/mol, machine-learned potential, ±0.6 kcal/mol):

NC(=O)CNC(=O)C(N)Cc1ccccc1 + ClCl (chlorine) → Cl (hydrogen chloride) + NC(=O)CNC(=O)C(N)Cc1ccccc1Cl
Broken: H-C in NC(=O)CNC(=O)C(N)Cc1ccccc1 112.0, Cl-Cl in ClCl (chlorine) 57.8
Formed: H-Cl in Cl (hydrogen chloride) 103.0, C-Cl in NC(=O)CNC(=O)C(N)Cc1ccccc1Cl 95.4
ΔH = 169.8 - 198.4 = -28.6 kcal/mol

NC(=O)CNC(=O)C(N)F + Br (hydrogen bromide) → NC(=O)CBr + NC(=O)C(N)F
Broken: C-N in NC(=O)CNC(=O)C(N)F 95.8, Br-H in Br (hydrogen bromide) 87.2
Formed: C-Br in NC(=O)CBr 66.2, N-H in NC(=O)C(N)F 113.6
ΔH = 183.0 - 179.8 = 3.2 kcal/mol

NC(=O)CNC(=O)C(N)Oc1ccccc1 + Cl (hydrogen chloride) → NCl + NC(=O)CNC(=O)COc1ccccc1
Broken: N-C in NC(=O)CNC(=O)C(N)Oc1ccccc1 81.3, Cl-H in Cl (hydrogen chloride) 103.0
Formed: N-Cl in NCl 61.3, C-H in NC(=O)CNC(=O)COc1ccccc1 91.0
ΔH = 184.3 - 152.3 = 32.0 kcal/mol

NC(=O)CNC(=O)C(N)c1ccccc1 + O (water) → NC(=O)O + CNC(=O)C(N)c1ccccc1
Broken: C-C in NC(=O)CNC(=O)C(N)c1ccccc1 82.7, O-H in O (water) 118.6
Formed: C-O in NC(=O)O 109.2, C-H in CNC(=O)C(N)c1ccccc1 93.3
ΔH = 201.3 - 202.5 = -1.2 kcal/mol

NC(Br)C(=O)NCC(=O)O + C (methane) → CC(=O)C(N)Br + NCC(=O)O (glycine)
Broken: C-N in NC(Br)C(=O)NCC(=O)O 100.2, C-H in C (methane) 104.7
Formed: C-C in CC(=O)C(N)Br 88.6, N-H in NCC(=O)O (glycine) 100.9
ΔH = 204.9 - 189.5 = 15.4 kcal/mol